**Conformers of O=C(CCCl)OCCO (calculated, isolated molecules, atoms numbered as in the SMILES, hydrogens last, from a machine-learned potential, ±0.4 kJ/mol)**

conformer	shape	energy above the lowest (kJ/mol)
1	O1-C2-C3-C4 44°; C2-C3-C4-Cl5 67°; O1-C2-O6-C7 3°; C2-O6-C7-C8 -68°; O6-C7-C8-O9 98°; hydrogen bond O9-H···O1 1.95 Å	0.0
2	O1-C2-C3-C4 -39°; C2-C3-C4-Cl5 -68°; O1-C2-O6-C7 4°; C2-O6-C7-C8 -74°; O6-C7-C8-O9 92°; hydrogen bond O9-H···O1 1.92 Å	0.7
3	O1-C2-C3-C4 1°; C2-C3-C4-Cl5 179°; O1-C2-O6-C7 5°; C2-O6-C7-C8 -74°; O6-C7-C8-O9 92°; hydrogen bond O9-H···O1 1.93 Å	0.7
4	O1-C2-C3-C4 -34°; C2-C3-C4-Cl5 -70°; O1-C2-O6-C7 -1°; C2-O6-C7-C8 178°; O6-C7-C8-O9 64°	1.1
5	O1-C2-C3-C4 133°; C2-C3-C4-Cl5 -60°; O1-C2-O6-C7 1°; C2-O6-C7-C8 -71°; O6-C7-C8-O9 96°; hydrogen bond O9-H···O1 1.95 Å	2.0

18
O=C(CCCl)OCCO conformer 1, 0.0 kJ/mol
O 0.469 0.842 0.884
C 0.121 -0.288 0.628
C -0.846 -1.069 1.480
C -2.014 -0.204 1.898
Cl -2.997 0.236 0.473
O 0.549 -0.991 -0.416
C 1.540 -0.367 -1.266
C 1.014 0.823 -2.057
O 1.311 2.071 -1.479
H -1.180 -1.956 0.950
H -0.304 -1.384 2.374
H -1.672 0.723 2.345
H -2.670 -0.731 2.583
H 1.831 -1.174 -1.931
H 2.391 -0.063 -0.658
H 1.493 0.822 -3.034
H -0.062 0.689 -2.213
H 1.026 2.024 -0.560

18
O=C(CCCl)OCCO conformer 2, 0.7 kJ/mol
O 0.004 -1.212 0.009
C 0.279 -0.089 -0.346
C 0.971 0.226 -1.647
C 2.039 -0.796 -1.964
Cl 3.387 -0.668 -0.799
O -0.015 1.011 0.341
C -0.631 0.835 1.639
C -2.088 0.418 1.575
O -2.296 -0.974 1.587
H 1.381 1.232 -1.618
H 0.207 0.190 -2.428
H 1.650 -1.806 -1.885
H 2.458 -0.632 -2.951
H -0.538 1.819 2.088
H -0.053 0.111 2.211
H -2.589 0.811 2.460
H -2.548 0.891 0.699
H -1.618 -1.368 1.027

18
O=C(CCCl)OCCO conformer 3, 0.7 kJ/mol
O 1.141 -0.206 -0.319
C 0.027 -0.482 0.064
C -0.273 -1.494 1.136
C 0.999 -2.097 1.691
Cl 0.600 -3.263 2.980
O -1.089 0.070 -0.406
C -0.959 0.993 -1.515
C -0.392 2.345 -1.122
O 1.007 2.443 -1.239
H -0.847 -1.004 1.922
H -0.918 -2.265 0.716
H 1.642 -1.340 2.127
H 1.553 -2.633 0.929
H -1.981 1.098 -1.866
H -0.346 0.536 -2.291
H -0.809 3.094 -1.795
H -0.735 2.583 -0.109
H 1.381 1.621 -0.902

18
O=C(CCCl)OCCO conformer 4, 1.1 kJ/mol
O 1.720 0.604 0.330
C 0.830 -0.132 -0.005
C 1.030 -1.454 -0.703
C 2.216 -1.411 -1.637
Cl 1.864 -0.371 -3.046
O -0.468 0.112 0.230
C -0.737 1.331 0.948
C -2.235 1.435 1.054
O -2.789 0.382 1.817
H 0.122 -1.742 -1.226
H 1.220 -2.198 0.076
H 2.448 -2.397 -2.026
H 3.085 -0.989 -1.144
H -0.273 1.272 1.931
H -0.312 2.171 0.401
H -2.672 1.468 0.053
H -2.489 2.360 1.568
H -2.562 -0.440 1.378